## Electron affinities of radicals (calculated, gas phase, 298.15 K, ±2 kJ/mol)

radical                   anion                      electron affinity (kJ/mol)
Cc1c(B([O])OCCO)n[nH]c1F  Cc1c(B([O-])OCCO)n[nH]c1F  370.5